Distorted molecules: calculated positions (Å) and forces (eV/Å, ±0.009); atoms in the order of the SMILES, hydrogens last

**CSCNC(=O)[C@H](N)c1ccc(Cl)cc1**

Energy above the relaxed shape: 9.940 eV

atom	x (Å)	y (Å)	z (Å)	Fx (eV/Å)	Fy (eV/Å)	Fz (eV/Å)
C1	0.360	1.234	2.392	1.330	-6.855	-2.857
S2	1.813	0.151	2.851	2.373	6.134	1.543
C3	1.327	-1.384	2.526	17.966	-1.137	-12.220
N4	1.204	-1.559	1.132	-7.118	-1.252	-1.572
C5	-0.362	-1.677	0.454	12.177	-0.067	3.230
O6	-1.203	-1.652	1.163	-8.773	0.165	6.644
C7	-0.338	-1.715	-0.879	3.519	4.700	-6.660
N8	1.004	-2.097	-1.479	-2.878	0.704	-4.135
C9	-0.531	-0.184	-1.277	-2.677	1.155	0.880
C10	-1.883	0.502	-1.192	2.910	-8.162	2.002
C11	-1.937	1.789	-1.348	-5.683	5.232	-1.587
C12	-0.951	2.681	-1.659	2.479	-2.388	-0.509
Cl13	-1.389	4.393	-1.927	1.046	-1.776	0.123
C14	0.324	1.934	-1.814	0.074	9.677	-1.628
C15	0.553	0.657	-1.550	-5.862	-0.970	0.372
H16	0.484	2.134	2.690	1.291	6.034	1.417
H17	0.055	1.014	1.378	0.504	0.759	-0.590
H18	-0.395	0.823	2.909	-2.883	-1.248	2.235
H19	0.691	-1.513	3.029	-16.621	-4.603	11.457
H20	2.288	-2.120	2.918	-2.563	1.980	-0.684
H21	1.847	-1.657	0.427	2.372	-0.068	-0.950
H22	-1.188	-2.144	-1.205	-2.573	-2.117	-1.528
H23	0.846	-3.071	-1.459	0.878	-1.969	0.151
H24	0.790	-1.976	-2.659	0.939	-0.054	4.143
H25	-2.732	-0.177	-0.745	1.430	1.671	-1.412
H26	-3.021	2.189	-1.532	1.799	-0.426	1.118
H27	1.138	2.774	-2.190	-1.354	-2.808	1.138
H28	1.460	0.357	-1.527	5.896	-2.312	-0.120

**O=C(O)[C@@H]1C=C[C@@H](C2CCC2)C=C1**

Energy above the relaxed shape: 7.732 eV

atom	x (Å)	y (Å)	z (Å)	Fx (eV/Å)	Fy (eV/Å)	Fz (eV/Å)
O1	1.498	2.729	3.170	-3.633	-4.282	0.441
C2	0.719	1.684	3.309	4.735	4.449	-0.951
O3	0.768	1.034	4.469	-2.176	-1.481	-1.406
C4	-0.137	1.039	2.198	5.093	3.186	2.370
C5	0.384	-0.316	2.060	-1.781	2.137	4.324
C6	0.484	-0.649	0.875	4.328	-10.267	-5.738
C7	0.484	-0.054	-0.450	-1.515	1.498	1.359
C8	-0.563	-0.600	-1.347	0.284	-3.266	-1.622
C9	-0.733	-0.168	-2.845	8.838	-4.091	3.032
C10	-0.760	-1.569	-3.244	-5.775	-4.334	-1.084
C11	-0.179	-2.243	-1.892	-18.037	5.885	0.687
C12	0.175	1.320	-0.101	-0.445	6.022	-4.138
C13	-0.034	1.952	1.052	-1.619	0.447	-1.024
H14	1.395	1.510	4.945	1.799	1.314	1.671
H15	-0.929	1.067	2.775	-5.318	-0.209	1.782
H16	0.471	-0.929	2.940	0.143	-0.119	-0.120
H17	0.974	-1.947	0.793	-1.543	3.505	0.065
H18	1.437	-0.073	-0.920	0.921	-0.345	-0.353
H19	-1.530	-0.744	-0.914	-0.507	0.325	0.661
H20	0.336	0.070	-3.169	-0.936	0.704	0.490
H21	-1.267	0.589	-3.049	-4.604	4.854	-1.900
H22	-2.085	-1.779	-3.358	3.721	-0.181	0.328
H23	-0.335	-1.990	-4.187	-0.289	0.854	0.582
H24	-0.748	-2.962	-1.338	0.165	-0.483	-0.216
H25	0.659	-2.270	-2.000	16.985	-1.354	-1.491
H26	0.093	2.115	-1.030	0.422	-2.143	1.934
H27	-0.324	3.089	1.066	0.741	-2.623	0.314

**CC(=O)NC/N=C\N**

Energy above the relaxed shape: 1.433 eV

atom	x (Å)	y (Å)	z (Å)	Fx (eV/Å)	Fy (eV/Å)	Fz (eV/Å)
C1	-0.633	-1.582	-1.956	-3.831	2.824	0.069
C2	-0.740	-0.638	-0.714	-2.227	-7.132	0.854
O3	-1.213	-1.142	0.381	1.227	1.840	-2.586
N4	-0.356	0.530	-0.936	0.583	5.912	2.693
C5	-0.364	1.578	0.250	5.685	-0.443	-5.593
N6	1.067	1.727	0.664	-2.111	-0.042	0.844
C7	1.378	0.944	1.634	0.865	-1.386	0.545
N8	0.705	-0.158	2.166	3.072	1.777	1.500
H9	-0.280	-1.094	-2.860	0.115	0.051	0.035
H10	-0.088	-2.380	-1.708	2.290	-3.022	0.879
H11	-1.686	-1.960	-2.133	1.163	0.473	0.089
H12	0.097	0.821	-1.764	0.281	-0.032	-0.716
H13	-0.998	1.173	0.877	-3.201	-1.455	3.489
H14	-0.591	2.478	-0.250	-0.878	1.009	-0.001
H15	2.375	1.120	2.068	-0.473	-0.270	-0.079
H16	-0.047	-0.538	1.689	-1.911	-1.057	-1.152
H17	1.226	-0.776	2.813	-0.650	0.952	-0.871